# Computed conformers of C=Cc1cncc(NC(C)=O)c1 (gas phase, atoms numbered as in the SMILES, hydrogens last, ±0.004 eV)

| conformer | shape | energy above the lowest (eV) |
| --- | --- | --- |
| 1 | C1-C2-C3-C4 -179°; C6-C7-N8-C9 176°; C7-N8-C9-C10 -176° | 0.000 |
| 2 | C1-C2-C3-C4 18°; C6-C7-N8-C9 176°; C7-N8-C9-C10 -176° | 0.029 |
| 3 | C1-C2-C3-C4 -177°; C6-C7-N8-C9 6°; C7-N8-C9-C10 176° | 0.075 |
| 4 | C1-C2-C3-C4 17°; C6-C7-N8-C9 3°; C7-N8-C9-C10 176° | 0.092 |
| 5 | C1-C2-C3-C4 180°; C6-C7-N8-C9 -133°; C7-N8-C9-C10 -2° | 0.147 |